Heats of reaction, computed (isolated molecules, 298.15 K, ±0.8 kcal/mol)

reaction	heat of reaction (kcal/mol)
CN(CCl)c1cccc2cc(CO)[nH]c12 + Cl ⇌ CN(C)c1cccc2cc(CO)[nH]c12 + ClCl	33.1
CN(C)c1cc(Cl)cc2cc(CO)[nH]c12 + Cl ⇌ CN(C)c1cccc2cc(CO)[nH]c12 + ClCl	29.7
CN(C)c1cc([N+](=O)[O-])cc2cc(CO)[nH]c12 + O ⇌ CN(C)c1cccc2cc(CO)[nH]c12 + O[N+](=O)[O-]	33.1
CN(C)c1cccc2cc(C=O)[nH]c12 + [H][H] ⇌ CN(C)c1cccc2cc(CO)[nH]c12	-12.2
CN(C)c1ccc([N+](=O)[O-])c2cc(CO)[nH]c12 + O ⇌ CN(C)c1cccc2cc(CO)[nH]c12 + O[N+](=O)[O-]	32.7
CN(C)c1cccc2c(Cl)c(CO)[nH]c12 + Cl ⇌ CN(C)c1cccc2cc(CO)[nH]c12 + ClCl	28.3
CO + Cc1cc2cccc(N(C)C)c2[nH]1 ⇌ CN(C)c1cccc2cc(CO)[nH]c12 + C	-5.1
CN(C)c1cccc2cc(C(O)Cl)[nH]c12 + Cl ⇌ CN(C)c1cccc2cc(CO)[nH]c12 + ClCl	31.4
CC1CCN([N+](=O)[O-])C(=O)C1 + NC=O ⇌ NC(=O)C1CCN([N+](=O)[O-])C(=O)C1 + C	-6.7
N + O=C(O)C1CCN([N+](=O)[O-])C(=O)C1 ⇌ NC(=O)C1CCN([N+](=O)[O-])C(=O)C1 + O	-1.4
NC(=O)C1CC(=O)N([N+](=O)[O-])CC1Cl + Cl ⇌ NC(=O)C1CCN([N+](=O)[O-])C(=O)C1 + ClCl	28.9
NC(=O)C1(Cl)CCN([N+](=O)[O-])C(=O)C1 + Cl ⇌ NC(=O)C1CCN([N+](=O)[O-])C(=O)C1 + ClCl	30.7
CC(C)(Cl)c1cncs1 + Cl ⇌ CC(C)c1cncs1 + ClCl	30.6
CC + CCc1cncs1 ⇌ CC(C)c1cncs1 + C	-4.3
CC(C)c1scnc1[N+](=O)[O-] + O ⇌ CC(C)c1cncs1 + O[N+](=O)[O-]	26.4
CC(CCl)c1cncs1 + Cl ⇌ CC(C)c1cncs1 + ClCl	28.2
CC(C)c1cnc([N+](=O)[O-])s1 + O ⇌ CC(C)c1cncs1 + O[N+](=O)[O-]	24.5
CC(C)c1cnc(Cl)s1 + Cl ⇌ CC(C)c1cncs1 + ClCl	27.1
CC(C)c1scnc1Cl + Cl ⇌ CC(C)c1cncs1 + ClCl	28.4
CC(=O)N(C=O)COC(=O)C(O)(Cl)C(O)SCN ⇌ CC(=O)N(C=O)COC(=O)C1(Cl)OC1SCN + O	26.7
CC(=O)N(C=O)COC(=O)C1(Cl)OC1SC(N)Cl + Cl ⇌ CC(=O)N(C=O)COC(=O)C1(Cl)OC1SCN + ClCl	28.2
CC(=O)N(COC(=O)C1(Cl)OC1SCN)C(=O)O + O ⇌ CC(=O)N(C=O)COC(=O)C1(Cl)OC1SCN + OO	79.0
CC(=O)N(C=O)COC(=O)C1(O)OC1SCN + Cl ⇌ CC(=O)N(C=O)COC(=O)C1(Cl)OC1SCN + O	3.5
CC(=O)O + NCSC1OC1(Cl)C(=O)OCNC=O ⇌ CC(=O)N(C=O)COC(=O)C1(Cl)OC1SCN + O	3.7
CC(=O)N(C=O)COC(=O)C1(Cl)OC1S(=O)CN + O ⇌ CC(=O)N(C=O)COC(=O)C1(Cl)OC1SCN + OO	44.9
CC(=O)N(C=O)COC(=O)C1(Cl)OC1(Cl)SCN + Cl ⇌ CC(=O)N(C=O)COC(=O)C1(Cl)OC1SCN + ClCl	25.7